Conformers (calculated, isolated molecules, atoms numbered as in the SMILES, hydrogens last, ±0.1 kcal/mol)

O=S(=O)(c1ccccc1)c1cccc2ccoc12:

conformer	shape	relative energy (kcal/mol)
1	O1-S2-C4-C5 -27°; O1-S2-C10-C11 1°	0.00
2	O1-S2-C4-C5 -24°; O1-S2-C10-C11 114°	3.15

NC(=O)[C@@H]1C[C@@H](F)C(=O)O1:

conformer	shape	relative energy (kcal/mol)
1	H11-N1-C2-O3 -4°; N1-C2-C4-C5 116°	0.00
2	H11-N1-C2-O3 -5°; N1-C2-C4-C5 125°	0.03

C=C[C@@]1(OC)C[C@H](B(O)O)CN1C#N:

conformer	shape	relative energy (kcal/mol)
1	C1-C2-C3-O4 149°; C2-C3-O4-C5 -70°; C6-C7-B8-O9 55°; C7-B8-O9-H24 -8°; C7-B8-O10-H25 -177°	0.00
2	C1-C2-C3-O4 144°; C2-C3-O4-C5 -62°; C6-C7-B8-O9 -93°; C7-B8-O9-H24 178°; C7-B8-O10-H25 3°	1.92
3	C1-C2-C3-O4 -19°; C2-C3-O4-C5 -72°; C6-C7-B8-O9 -80°; C7-B8-O9-H24 177°; C7-B8-O10-H25 3°	2.88
4	C1-C2-C3-O4 138°; C2-C3-O4-C5 -170°; C6-C7-B8-O9 88°; C7-B8-O9-H24 -177°; C7-B8-O10-H25 177°	4.56

CC(=O)N1CC[C@@H](F)[C@@H]1NC(=O)Nc1ccccc1:

conformer	shape	relative energy (kcal/mol)
1	C1-C2-N4-C5 4°; C7-C9-N10-C11 136°; C9-N10-C11-O12 -154°; N10-C11-N13-C14 180°; C11-N13-C14-C15 -170°; hydrogen bond N13-H···O3 1.84 Å	0.00
2	C1-C2-N4-C5 10°; C7-C9-N10-C11 -54°; C9-N10-C11-O12 24°; N10-C11-N13-C14 -175°; C11-N13-C14-C15 -179°; hydrogen bond N10-H···O3 2.27 Å	0.35
3	C1-C2-N4-C5 -4°; C7-C9-N10-C11 -63°; C9-N10-C11-O12 16°; N10-C11-N13-C14 -179°; C11-N13-C14-C15 178°	0.93
4	C1-C2-N4-C5 -6°; C7-C9-N10-C11 74°; C9-N10-C11-O12 -16°; N10-C11-N13-C14 176°; C11-N13-C14-C15 17°; hydrogen bond N10-H···O3 2.23 Å	2.23
5	C1-C2-N4-C5 12°; C7-C9-N10-C11 127°; C9-N10-C11-O12 -149°; N10-C11-N13-C14 180°; C11-N13-C14-C15 14°; hydrogen bond N13-H···O3 1.82 Å	3.13